Calculated vibrations (gas phase, harmonic)

CP(C)[C@H]1c2c(Cl)ccc(C#N)c2[C@H]1S(N)(=O)=O, C11H12ClN2O2PS:

Frequencies (harmonic, cm-1): 32, 72, 85, 90, 101, 110, 124, 136, 160, 179, 197, 210, 226, 240, 248, 256, 286, 332, 347, 363, 382, 448, 455, 477, 493, 535, 545, 564, 581, 610, 643, 653, 685, 699, 713, 735, 741, 830, 838, 848, 890, 902, 923, 944, 972, 976, 981, 1033, 1094, 1135, 1139, 1167, 1200, 1201, 1211, 1232, 1248, 1256, 1319, 1333, 1371, 1411, 1423, 1468, 1470, 1480, 1485, 1505, 1583, 1613, 1648, 2286, 3034, 3042, 3052, 3092, 3124, 3125, 3128, 3162, 3203, 3216, 3477, 3641
Zero-point energy: 5.918 eV
Entropy at 298.15 K (vibrations below 60 cm^-1 counted as 60): 575.4 J/(mol K)
Rotational constants (GHz): 0.403, 0.331, 0.200

CP(C)[C@H]1c2c(Cl)ccc(C#N)c2[C@@H]1S(N)(=O)=O, C11H12ClN2O2PS:

Frequencies (harmonic, cm-1): 34, 42, 47, 71, 90, 99, 103, 128, 159, 186, 204, 209, 221, 233, 245, 268, 273, 300, 332, 353, 359, 454, 460, 475, 494, 521, 542, 570, 574, 602, 642, 676, 681, 691, 730, 744, 753, 831, 835, 849, 881, 901, 930, 944, 970, 972, 973, 1030, 1070, 1131, 1142, 1168, 1188, 1204, 1210, 1225, 1252, 1254, 1322, 1339, 1375, 1418, 1421, 1461, 1465, 1475, 1478, 1505, 1590, 1615, 1647, 2274, 3029, 3032, 3061, 3083, 3115, 3120, 3133, 3141, 3204, 3217, 3537, 3661
Zero-point energy: 5.904 eV
Entropy at 298.15 K (vibrations below 60 cm^-1 counted as 60): 587.5 J/(mol K)
Rotational constants (GHz): 0.375, 0.310, 0.200

Cc1ccc(/C=C/C=C/N(C)C)cc1, C13H17N:

Frequencies (harmonic, cm-1): 17, 28, 44, 56, 87, 150, 160, 187, 226, 231, 243, 260, 310, 356, 365, 401, 413, 430, 502, 518, 523, 621, 652, 720, 778, 804, 834, 843, 858, 872, 886, 935, 959, 980, 997, 1007, 1037, 1063, 1086, 1115, 1128, 1131, 1168, 1178, 1201, 1220, 1243, 1247, 1290, 1321, 1329, 1332, 1347, 1387, 1398, 1417, 1443, 1449, 1473, 1492, 1495, 1498, 1502, 1515, 1528, 1553, 1613, 1659, 1670, 1692, 2976, 2983, 3036, 3085, 3088, 3100, 3125, 3131, 3135, 3136, 3144, 3157, 3165, 3166, 3179, 3182, 3192
Zero-point energy: 7.281 eV
Entropy at 298.15 K (vibrations below 60 cm^-1 counted as 60): 511.7 J/(mol K)
Rotational constants (GHz): 2.963, 0.191, 0.181

Cc1ccc(/C=C\C=C\N(C)C)cc1, C13H17N:

Frequencies (harmonic, cm-1): 18, 32, 41, 63, 109, 127, 168, 198, 227, 236, 252, 281, 341, 344, 378, 414, 420, 463, 488, 550, 561, 645, 673, 722, 755, 774, 833, 842, 857, 862, 883, 950, 969, 988, 998, 1008, 1039, 1064, 1086, 1108, 1118, 1128, 1131, 1172, 1201, 1214, 1233, 1247, 1270, 1320, 1329, 1343, 1354, 1387, 1417, 1432, 1448, 1457, 1474, 1493, 1496, 1498, 1501, 1515, 1528, 1552, 1609, 1651, 1662, 1689, 2974, 2981, 3036, 3085, 3087, 3102, 3124, 3131, 3134, 3137, 3157, 3162, 3165, 3167, 3182, 3194, 3209
Zero-point energy: 7.294 eV
Entropy at 298.15 K (vibrations below 60 cm^-1 counted as 60): 507.3 J/(mol K)
Rotational constants (GHz): 1.430, 0.278, 0.242

C=CC[C@H]1C[C@H](C(=O)N[C@@H]2CCON2)[C@H](S(N)(=O)=O)C1, C12H21N3O4S:

Frequencies (harmonic, cm-1): 11, 29, 37, 50, 70, 78, 96, 108, 130, 135, 160, 192, 217, 218, 249, 270, 283, 288, 339, 373, 403, 426, 445, 453, 462, 481, 499, 517, 540, 580, 632, 679, 688, 716, 745, 773, 791, 823, 837, 867, 870, 882, 891, 908, 930, 937, 942, 947, 965, 984, 1008, 1016, 1020, 1030, 1035, 1056, 1067, 1105, 1116, 1129, 1131, 1141, 1165, 1183, 1187, 1222, 1227, 1238, 1248, 1262, 1270, 1279, 1293, 1299, 1304, 1311, 1326, 1331, 1341, 1362, 1369, 1372, 1399, 1404, 1418, 1444, 1459, 1486, 1488, 1500, 1506, 1528, 1563, 1594, 1694, 1700, 3014, 3031, 3038, 3042, 3050, 3065, 3075, 3085, 3090, 3104, 3114, 3116, 3132, 3138, 3146, 3162, 3235, 3422, 3425, 3625, 3632
Zero-point energy: 9.380 eV
Entropy at 298.15 K (vibrations below 60 cm^-1 counted as 60): 610.6 J/(mol K)
Rotational constants (GHz): 0.458, 0.209, 0.159

C=CC[C@H]1C[C@H](S(N)(=O)=O)[C@@H](C(=O)N[C@H]2CCON2)C1, C12H21N3O4S:

Frequencies (harmonic, cm-1): 20, 24, 43, 49, 56, 70, 80, 110, 120, 134, 144, 181, 192, 213, 233, 276, 280, 300, 320, 340, 373, 402, 411, 432, 445, 504, 524, 542, 575, 608, 618, 635, 684, 697, 714, 774, 796, 812, 823, 864, 872, 890, 906, 926, 929, 937, 945, 952, 956, 987, 997, 1008, 1022, 1036, 1047, 1078, 1084, 1093, 1110, 1129, 1134, 1146, 1165, 1167, 1183, 1220, 1226, 1247, 1259, 1265, 1278, 1286, 1292, 1299, 1307, 1323, 1326, 1345, 1350, 1362, 1372, 1375, 1382, 1400, 1404, 1425, 1459, 1485, 1490, 1501, 1510, 1520, 1577, 1591, 1694, 1735, 3009, 3038, 3046, 3047, 3054, 3059, 3068, 3076, 3087, 3111, 3117, 3119, 3126, 3140, 3146, 3151, 3235, 3500, 3539, 3551, 3654
Zero-point energy: 9.379 eV
Entropy at 298.15 K (vibrations below 60 cm^-1 counted as 60): 619.5 J/(mol K)
Rotational constants (GHz): 0.516, 0.192, 0.155